**Computed conformers (isolated molecules, atoms numbered as in the SMILES, hydrogens last, ±0.4 kJ/mol)**

CC#C[C@@](N)(C#N)CCc1ccccc1

conformer	shape	ΔE (kJ/mol)
1	C3-C4-N5-H19 56°; C3-C4-C8-C9 -60°; C4-C8-C9-C10 -179°; C8-C9-C10-C11 94°	0.0
2	C3-C4-N5-H19 51°; C3-C4-C8-C9 -72°; C4-C8-C9-C10 64°; C8-C9-C10-C11 68°	0.5
3	C3-C4-N5-H19 175°; C3-C4-C8-C9 -164°; C4-C8-C9-C10 -61°; C8-C9-C10-C11 -70°	0.8
4	C3-C4-N5-H19 170°; C3-C4-C8-C9 178°; C4-C8-C9-C10 177°; C8-C9-C10-C11 84°	1.9
5	C3-C4-N5-H19 -61°; C3-C4-C8-C9 -58°; C4-C8-C9-C10 -180°; C8-C9-C10-C11 87°	2.2

O=C[C@@H]1CC[C@@H](C2CC2)C1

conformer	shape	ΔE (kJ/mol)
1	O1-C2-C3-C4 4°; C5-C6-C7-C8 -85°	0.0
2	O1-C2-C3-C4 120°; C5-C6-C7-C8 -86°	0.8
3	O1-C2-C3-C4 -114°; C5-C6-C7-C8 -86°	2.3
4	O1-C2-C3-C4 123°; C5-C6-C7-C8 77°	5.8
5	O1-C2-C3-C4 -117°; C5-C6-C7-C8 43°	6.6

O=C[C@@H]1CC[C@H](C2CC2)C1

conformer	shape	ΔE (kJ/mol)
1	O1-C2-C3-C4 111°; C5-C6-C7-C8 155°	0.0
2	O1-C2-C3-C4 -2°; C5-C6-C7-C8 160°	0.7
3	O1-C2-C3-C4 -3°; C5-C6-C7-C8 85°	0.9
4	O1-C2-C3-C4 -126°; C5-C6-C7-C8 86°	1.2
5	O1-C2-C3-C4 -3°; C5-C6-C7-C8 28°	4.6

CCC(=O)N1CC[C@@](F)([C@@H](C)CN(C)C)[C@H]1C#N

conformer	shape	ΔE (kJ/mol)
1	C1-C2-C3-O4 -4°; C2-C3-N5-C6 178°; C7-C8-C10-C11 178°; C8-C10-C12-N13 76°; C10-C12-N13-C14 76°	0.0
2	C1-C2-C3-O4 90°; C2-C3-N5-C6 -8°; C7-C8-C10-C11 177°; C8-C10-C12-N13 72°; C10-C12-N13-C14 72°	0.3
3	C1-C2-C3-O4 -4°; C2-C3-N5-C6 177°; C7-C8-C10-C11 177°; C8-C10-C12-N13 -179°; C10-C12-N13-C14 -67°	1.0
4	C1-C2-C3-O4 86°; C2-C3-N5-C6 174°; C7-C8-C10-C11 177°; C8-C10-C12-N13 72°; C10-C12-N13-C14 -166°	3.6

CCC(=O)N1CC[C@@](F)([C@H](C)CN(C)C)[C@H]1C#N

conformer	shape	ΔE (kJ/mol)
1	C1-C2-C3-O4 -5°; C2-C3-N5-C6 178°; C7-C8-C10-C11 -53°; C8-C10-C12-N13 -69°; C10-C12-N13-C14 -81°	0.0
2	C1-C2-C3-O4 1°; C2-C3-N5-C6 -5°; C7-C8-C10-C11 -53°; C8-C10-C12-N13 -68°; C10-C12-N13-C14 -82°	0.5
3	C1-C2-C3-O4 87°; C2-C3-N5-C6 175°; C7-C8-C10-C11 -53°; C8-C10-C12-N13 -68°; C10-C12-N13-C14 157°	3.1
4	C1-C2-C3-O4 85°; C2-C3-N5-C6 174°; C7-C8-C10-C11 -57°; C8-C10-C12-N13 -176°; C10-C12-N13-C14 70°	13.0

O=S(=O)(c1cccnc1)[C@@H]1Cc2ocnc21

conformer	shape	ΔE (kJ/mol)
1	O1-S2-C4-C5 164°; O1-S2-C10-C11 -80°	0.0
2	O1-S2-C4-C5 -164°; O1-S2-C10-C11 -59°	2.0
3	O1-S2-C4-C5 -148°; O1-S2-C10-C11 52°	2.2
4	O1-S2-C4-C5 27°; O1-S2-C10-C11 172°	9.5